Electron affinities of radicals (computed, gas phase, 298.15 K, ±2 kJ/mol):

| radical | anion | electron affinity (kJ/mol) |
| --- | --- | --- |
| [O]C(=O)c1ccc(C2CCC2)cc1 | O=C([O-])c1ccc(C2CCC2)cc1 | 345 |
| [O]C(=O)c1ccc(O)cc1 | O=C([O-])c1ccc(O)cc1 | 344 |
| [O]c1ccc(C(=O)O)cc1 | O=C(O)c1ccc([O-])cc1 | 285 |
| [O]C(=O)c1ccc(OP(=O)(O)O)cc1 | O=C([O-])c1ccc(OP(=O)(O)O)cc1 | 372 |
| [O]P(=O)(O)Oc1ccc(C(=O)O)cc1 | O=C(O)c1ccc(OP(=O)([O-])O)cc1 | 472 |
| [O]C(=O)c1ccc(S)cc1 | O=C([O-])c1ccc(S)cc1 | 358 |
| O=C(O)c1ccc([S])cc1 | O=C(O)c1ccc([S-])cc1 | 276 |